Computed isomers (gas phase, 298.15 K, ±0.9 kJ/mol):

C6H7BN6O2S:

isomer: ΔH relative to the lowest isomer listed (kJ/mol)
Nc1nsc(/C=C/c2nc(B(O)O)n[nH]2)n1: 15
Nc1nsc(/C=C\c2nc(B(O)O)n[nH]2)n1: 0

C8H15N:

C=C[C@H](C)N/C=C/CC: 0
C=C[C@H](C)N/C=C\CC: 0